Computed positions (pm) and forces (nN, ±0.014), distorted molecules. Atoms in the order of the SMILES, hydrogens last

CC(C)(C)/C=C\C=C\c1ccc(C#N)cc1

Energy above the relaxed shape: 1371 zJ

atom  x (pm)  y (pm)  z (pm)  Fx (nN)  Fy (nN)  Fz (nN)
C1    219.4   -125.9  137.0   28.306   -2.232   6.307
C2    290.3   -104.0  11.4    0.356    -11.010  -0.117
C3    437.4   -151.3  10.9    2.402    -4.365   -3.722
C4    222.1   -205.8  -79.8   0.109    -2.353   -7.640
C5    275.4   22.8    -36.8   5.044    11.634   -2.185
C6    180.0   114.2   -42.9   -9.981   -12.864  5.051
C7    24.4    89.8    -13.0   11.267   -12.176  -0.019
C8    -72.1   168.8   -37.7   4.788    3.647    -1.939
C9    -197.9  131.4   -25.4   -17.513  4.216    1.862
C10   -264.5  9.8     4.4     5.692    1.572    -2.072
C11   -397.8  -4.9    17.2    2.613    -10.382  0.367
C12   -488.4  89.8    13.5    0.263    4.631    -0.451
C13   -620.3  74.2    28.8    -6.406   -1.578   1.337
N14   -733.3  70.2    51.6    -1.058   -0.209   -0.117
C15   -448.2  216.6   -4.5    12.837   2.891    -2.596
C16   -299.4  243.1   -30.5   -3.401   -9.517   2.229
H17   242.4   -220.5  189.2   0.252    -1.150   -2.008
H18   294.2   -74.0   227.8   -4.004   -0.297   -3.423
H19   135.7   -119.7  157.0   -23.435  3.964    3.757
H20   503.1   -99.6   77.1    0.521    0.971    0.877
H21   455.6   -269.0  31.0    -1.553   4.260    -0.172
H22   486.1   -144.7  -100.5  -2.209   0.441    4.095
H23   264.7   -192.7  -190.9  -0.939   -0.588   3.489
H24   219.0   -321.1  -66.2   1.115    3.331    1.085
H25   119.3   -180.5  -98.9   -1.081   0.432    0.427
H26   374.8   85.7    -47.3   -2.348   -2.719   -0.519
H27   190.9   201.7   -70.7   2.929    13.143   -4.137
H28   9.1     -38.8   3.2     -0.069   6.627    -0.040
H29   -43.7   263.9   -75.9   -0.446   1.628    -0.073
H30   -191.5  -67.9   -7.3    -0.934   -1.988   0.860
H31   -429.5  -113.5  23.6    0.155    2.399    0.199
H32   -491.5  307.3   -17.0   -4.187   3.111    0.072
H33   -262.0  335.6   -48.8   0.914    4.532    -0.782

Bond to hydrogen, length, relaxed length, force on H away from its neighbour:
C1–H17 110.5 109.1 0.088
C1–H18 128.6 109.0 -4.866
C1–H19 86.3 108.7 23.890
C3–H20 106.6 109.0 1.336
C3–H21 120.8 109.0 -4.414
C3–H22 121.8 109.1 -4.606
C4–H23 119.7 109.0 -3.637
C4–H24 116.1 109.2 -3.210
C4–H25 107.6 108.8 1.059
C5–H26 118.1 108.5 -3.378
C6–H27 92.5 108.4 14.028
C7–H28 130.5 108.1 -6.527
C8–H29 106.3 108.5 1.363
C10–H30 107.3 108.0 0.711
C11–H31 113.3 108.1 -2.331
C15–H32 101.3 108.1 4.567
C16–H33 101.4 108.1 4.611

NC(=S)Cc1ccco1

Energy above the relaxed shape: 224 zJ

atom  x (pm)  y (pm)  z (pm)  Fx (nN)  Fy (nN)  Fz (nN)
N1    -169.6  -148.9  18.8    -1.764   -3.611   5.966
C2    -76.5   -167.9  114.6   4.112    3.179    -5.340
S3    -87.9   -244.7  254.0   -0.622   -0.912   1.729
C4    67.9    -109.8  60.3    -5.591   -2.771   -5.551
C5    63.7    21.8    -10.9   -1.657   -2.548   2.080
C6    96.5    142.4   38.6    0.649    3.091    -2.145
C7    70.5    232.6   -72.5   -3.184   -3.241   -3.964
C8    9.4     151.5   -178.5  5.624    4.433    13.223
O9    1.4     28.0    -135.3  1.831    -3.407   2.147
H10   -258.9  -184.9  50.0    -0.275   0.512    -1.213
H11   -157.5  -96.9   -60.9   0.622    2.088    -3.029
H12   102.9   -187.2  -15.7   -0.478   1.120    1.865
H13   123.5   -111.4  144.0   3.752    0.478    3.986
H14   141.9   171.9   135.2   -0.734   -1.004   -1.492
H15   77.1    338.6   -79.7   0.502    0.647    0.231
H16   -17.7   168.8   -269.3  -2.790   1.943    -8.495

Bond to hydrogen, length, relaxed length, force on H away from its neighbour:
N1–H10 101.2 100.3 -0.313
N1–H11 95.9 100.5 3.727
C4–H12 114.0 109.3 -2.151
C4–H13 100.5 108.4 5.388
C6–H14 110.7 107.6 -1.870
C7–H15 106.4 107.4 0.660
C8–H16 96.3 107.4 9.142

C[Si](C)(C)C1=CCC[C@H]1C(=O)O

Energy above the relaxed shape: 794 zJ

atom  x (pm)  y (pm)  z (pm)  Fx (nN)  Fy (nN)  Fz (nN)
C1    26.5    106.8   -247.4  5.413    -0.629   16.224
Si2   -54.6   -26.7   -129.3  -2.747   0.785    -0.960
C3    -241.1  -32.4   -161.3  -3.020   5.266    3.471
C4    -6.5    -198.1  -168.9  8.603    3.812    -5.009
C5    -29.0   11.8    52.7    5.417    -0.371   -8.360
C6    -112.9  -5.5    147.0   -3.912   1.982    6.438
C7    -63.3   53.5    280.6   8.326    -12.580  -5.046
C8    69.5    122.5   238.4   -1.191   2.668    1.319
C9    109.5   68.0    89.0    -8.574   2.363    10.200
C10   212.6   -22.2   109.7   3.623    -8.196   -2.027
O11   243.7   -91.8   205.9   -0.276   2.925    -2.958
O12   265.0   -51.8   -22.5   -8.181   7.830    1.105
H13   141.8   92.5    -206.3  -4.278   1.196    -2.730
H14   7.1     82.0    -336.4  -1.630   -2.457   -11.330
H15   -16.1   198.8   -209.9  0.310    0.689    -0.619
H16   -266.9  -44.6   -263.2  -0.258   -1.164   -1.740
H17   -299.6  72.0    -139.1  2.673    -2.996   -0.603
H18   -302.6  -95.7   -94.0   1.050    -0.412   -0.988
H19   -23.1   -218.6  -278.9  0.055    -0.061   2.077
H20   120.6   -187.1  -158.7  -5.420   -1.303   -0.398
H21   -39.8   -270.5  -106.3  -1.572   -3.547   2.772
H22   -212.4  -49.5   139.8   0.473    0.262    -0.325
H23   -126.5  93.7    341.7   -5.861   4.713    5.133
H24   -40.7   -62.9   336.5   -0.337   5.208    -1.505
H25   152.3   115.3   312.2   -0.946   -0.515   -0.879
H26   41.3    233.4   240.8   0.985    -1.979   -1.090
H27   138.4   150.9   42.2    1.783    4.660    -4.298
H28   328.2   -104.4  3.0     9.487    -8.149   2.121

Bond to hydrogen, length, relaxed length, force on H away from its neighbour:
C1–H13 123.2 109.2 -5.052
C1–H14 94.4 109.1 11.662
C1–H15 108.1 109.1 0.249
C3–H16 105.8 109.2 1.873
C3–H17 121.7 109.1 -3.965
C3–H18 111.0 109.1 -0.946
C4–H19 113.1 109.2 -2.017
C4–H20 128.0 108.9 -5.526
C4–H21 101.3 109.1 4.763
C6–H22 109.0 108.3 -0.516
C7–H23 96.7 109.0 9.037
C7–H24 131.1 109.3 -5.324
C8–H25 111.1 108.7 -1.255
C8–H26 114.5 109.0 -2.183
C9–H27 99.5 109.0 6.423
O12–H28 86.1 96.6 12.572